## Conformers of N#CCC1=C[C@H]1CN (computed, gas phase, atoms numbered as in the SMILES, hydrogens last, ±0.4 kJ/mol)

conformer,shape,relative energy (kJ/mol)
1,C2-C3-C4-C5 5°; C5-C6-C7-N8 44°; C6-C7-N8-H15 180°,0.00
2,C2-C3-C4-C5 -130°; C5-C6-C7-N8 148°; C6-C7-N8-H15 169°,1.74
3,C2-C3-C4-C5 132°; C5-C6-C7-N8 41°; C6-C7-N8-H15 178°,2.69
4,C2-C3-C4-C5 1°; C5-C6-C7-N8 133°; C6-C7-N8-H15 61°,3.17
5,C2-C3-C4-C5 -116°; C5-C6-C7-N8 25°; C6-C7-N8-H15 73°,3.73